Reaction enthalpies from bond strengths, calculated (isolated molecules, 298.15 K, bond dissociation enthalpies in kcal/mol, ±0.5 kcal/mol):

C=C(C=Cc1ccncc1)c1ccc(Cl)cc1 + CCl -> C=C(C)c1ccc(Cl)cc1 + ClC=Cc1ccncc1: ΔH 3.9 kcal/mol
  broken: C-C in C=C(C=Cc1ccncc1)c1ccc(Cl)cc1 108.1, C-Cl in CCl 83.6
  formed: C-C in C=C(C)c1ccc(Cl)cc1 93.4, C-Cl in ClC=Cc1ccncc1 94.4

C=C(Cl)C=CC(F)(F)F + O -> OC=CC(F)(F)F + C=CCl: ΔH 13.7 kcal/mol
  broken: C-C in C=C(Cl)C=CC(F)(F)F 115.8, O-H in O 118.6
  formed: C-O in OC=CC(F)(F)F 112.1, C-H in C=CCl 108.6

C=C(Cl)C=CC(F)F + O -> OC(F)F + C=CC(=C)Cl: ΔH -0.0 kcal/mol
  broken: C-C in C=C(Cl)C=CC(F)F 106.0, O-H in O 118.6
  formed: C-O in OC(F)F 111.9, C-H in C=CC(=C)Cl 112.7

C=C(Cl)C=Cc1ccc(Cl)cc1 + S -> Sc1ccc(Cl)cc1 + C=CC(=C)Cl: ΔH 9.8 kcal/mol
  broken: C-C in C=C(Cl)C=Cc1ccc(Cl)cc1 119.4, S-H in S 90.9
  formed: C-S in Sc1ccc(Cl)cc1 87.8, C-H in C=CC(=C)Cl 112.7